# Torsional profiles, calculated (isolated molecules, the rest relaxed at each angle, atoms numbered as in the SMILES, hydrogens last, machine-learned potential, ±0.004 eV)

## O=C1OC[C@@H]1C1CCC1

C4-C5-C6-C7 angle (degrees): relative energy (eV)
0: 0.140
15: 0.160
30: 0.149
45: 0.109
60: 0.062
75: 0.033
90: 0.033
105: 0.065
120: 0.117
135: 0.155
150: 0.143
165: 0.093
180: 0.037
195: 0.000
210: 0.003
225: 0.056
240: 0.136
255: 0.192
270: 0.181
285: 0.118
300: 0.052
315: 0.025
330: 0.050
345: 0.098

## C=CCc1cc(F)[nH]n1

C1-C2-C3-C4 angle (degrees): relative energy (eV)
0: 0.023
15: 0.024
30: 0.049
45: 0.083
60: 0.105
75: 0.094
90: 0.044
105: 0.011
120: 0.000
135: 0.012
150: 0.044
165: 0.083
180: 0.106
195: 0.083
210: 0.044
225: 0.012
240: 0.000
255: 0.011
270: 0.044
285: 0.094
300: 0.105
315: 0.083
330: 0.049
345: 0.024

## CCCC

0: 0.235
15: 0.199
30: 0.125
45: 0.059
60: 0.028
75: 0.035
90: 0.073
105: 0.122
120: 0.144
135: 0.119
150: 0.067
165: 0.019
180: 0.000
195: 0.019
210: 0.067
225: 0.119
240: 0.144
255: 0.122
270: 0.073
285: 0.035
300: 0.028
315: 0.059
330: 0.125
345: 0.199